**Bond dissociation enthalpies of Oc1cnc(NC(F)F)cc1Oc1cccnc1, calculated (isolated molecules, 298.15 K, machine-learned potential, ±0.7 kcal/mol)**

bond: radicals formed, bond dissociation enthalpy (kcal/mol)
- C-O: [O]c1cc(NC(F)F)ncc1O + [c]1cccnc1, 75.7
- C-O: Oc1[c]cc(NC(F)F)nc1 + [O]c1cccnc1, 83.3
- O-H: [O]c1cnc(NC(F)F)cc1Oc1cccnc1 + [H] (hydrogen atom), 84.1
- C-N: [NH]c1cc(Oc2cccnc2)c(O)cn1 + F[CH]F, 84.5
- N-H: Oc1cnc([N]C(F)F)cc1Oc1cccnc1 + [H] (hydrogen atom), 92.4
- C-H: Oc1cnc(N[C](F)F)cc1Oc1cccnc1 + [H] (hydrogen atom), 100.5
- C-N: Oc1cn[c]cc1Oc1cccnc1 + [NH]C(F)F, 105.1
- C-H: Oc1cnc(NC(F)F)cc1Oc1[c]nccc1 + [H] (hydrogen atom), 108.2
- C-H: Oc1cnc(NC(F)F)cc1Oc1cc[c]nc1 + [H] (hydrogen atom), 108.3
- C-H: Oc1[c]nc(NC(F)F)cc1Oc1cccnc1 + [H] (hydrogen atom), 109.5
- C-O: [OH] (hydroxyl radical) + FC(F)Nc1cc(Oc2cccnc2)[c]cn1, 111.7
- C-H: Oc1cnc(NC(F)F)cc1Oc1c[c]cnc1 + [H] (hydrogen atom), 113.3
- C-H: Oc1cnc(NC(F)F)cc1Oc1[c]ccnc1 + [H] (hydrogen atom), 113.7
- C-H: Oc1cnc(NC(F)F)[c]c1Oc1cccnc1 + [H] (hydrogen atom), 114.1
- C-F: Oc1cnc(N[CH]F)cc1Oc1cccnc1 + [F] (fluorine atom), 119.0